# Conformers (calculated, gas phase, atoms numbered as in the SMILES, hydrogens last, ±0.1 kcal/mol)

## CS(=O)(=O)[C@H]1CC[C@@H]2CCO[C@H]2C1

conformer: shape | energy above the lowest (kcal/mol)
- 1: C1-S2-C5-C6 176°; S2 on C5 equatorial; C9 on C8 equatorial; O11 on C12 equatorial | 0.00
- 2: C1-S2-C5-C6 -67°; S2 on C5 equatorial; C9 on C8 equatorial; O11 on C12 equatorial | 0.35
- 3: C1-S2-C5-C6 62°; S2 on C5 equatorial; C9 on C8 equatorial; O11 on C12 equatorial | 0.43
- 4: C1-S2-C5-C6 168° | 5.42
- 5: C1-S2-C5-C6 63° | 6.42

## CS(=O)(=O)[C@H]1CC[C@@H]2CCO[C@@H]2C1

- 1: C1-S2-C5-C6 174°; S2 on C5 equatorial; C9 on C8 equatorial; O11 on C12 axial | 0.00
- 2: C1-S2-C5-C6 -61°; S2 on C5 equatorial; C9 on C8 equatorial; O11 on C12 axial | 1.12
- 3: C1-S2-C5-C6 67° | 2.74
- 4: C1-S2-C5-C6 178° | 4.20
- 5: C1-S2-C5-C6 59° | 4.25

## C=C[C@H](F)CCF

- 1: C1-C2-C3-F4 3°; C2-C3-C5-C6 -176°; C3-C5-C6-F7 65° | 0.00
- 2: C1-C2-C3-F4 -130°; C2-C3-C5-C6 -67°; C3-C5-C6-F7 -61° | 0.53
- 3: C1-C2-C3-F4 3°; C2-C3-C5-C6 -179°; C3-C5-C6-F7 177° | 1.05
- 4: C1-C2-C3-F4 9°; C2-C3-C5-C6 -61°; C3-C5-C6-F7 -57° | 1.22
- 5: C1-C2-C3-F4 0°; C2-C3-C5-C6 60°; C3-C5-C6-F7 179° | 1.27

## CC(=O)C[C@H]1N[C@@H]1c1ccco1

- 1: C1-C2-C4-C5 97°; C2-C4-C5-N6 -32°; N6-C7-C8-C9 143° | 0.00
- 2: C1-C2-C4-C5 175°; C2-C4-C5-N6 -158°; N6-C7-C8-C9 142° | 0.50
- 3: C1-C2-C4-C5 66°; C2-C4-C5-N6 -159°; N6-C7-C8-C9 143° | 0.90
- 4: C1-C2-C4-C5 -166°; C2-C4-C5-N6 88°; N6-C7-C8-C9 -80° | 1.08
- 5: C1-C2-C4-C5 -91°; C2-C4-C5-N6 80°; N6-C7-C8-C9 -85° | 1.10

## COC(=O)CC(O)(O)c1ccc([N+](=O)[O-])cc1

- 1: C1-O2-C3-O4 0°; O2-C3-C5-C6 -140°; C3-C5-C6-O7 62°; C5-C6-O7-H23 -171°; C5-C6-O8-H24 45°; hydrogen bond O8-H···O4 1.90 Å | 0.00
- 2: C1-O2-C3-O4 0°; O2-C3-C5-C6 -179°; C3-C5-C6-O7 62°; C5-C6-O7-H23 -61°; C5-C6-O8-H24 60°; hydrogen bond O7-H···O4 2.15 Å; hydrogen bond O8-H···O4 2.15 Å | 1.83
- 3: C1-O2-C3-O4 2°; O2-C3-C5-C6 52°; C3-C5-C6-O7 -69°; C5-C6-O7-H23 47°; C5-C6-O8-H24 -176° | 2.36

## C1CC[C@H](C2CC2)[C@@H](C2CC2)C1

- 1: C3-C4-C5-C6 76°; C4-C8-C9-C10 -90°; C5 on C4 equatorial; C9 on C8 equatorial | 0.00
- 2: C3-C4-C5-C6 23°; C4-C8-C9-C10 -90°; C5 on C4 equatorial; C9 on C8 equatorial | 1.40
- 3: C3-C4-C5-C6 -61°; C4-C8-C9-C10 -56°; C5 on C4 equatorial; C9 on C8 equatorial | 6.00